Deprotonation enthalpies of C=CNC(C=C)C(N)=O (computed, isolated molecules, 298.15 K, machine-learned potential, ±0.02 eV)

| ion formed | atom | deprotonation enthalpy (eV) |
| --- | --- | --- |
| C=CNC(C=C)C([NH-])=O | N | 15.228 |
| C=CN[C-](C=C)C(N)=O | C | 15.329 |
| C=C[N-]C(C=C)C(N)=O | N | 15.511 |